Computed conformers (isolated molecules, atoms numbered as in the SMILES, hydrogens last, ±0.1 kcal/mol):

C#C/C=C/C(=C)c1ccc(C)cc1:

conformer,shape,energy above the lowest (kcal/mol)
1,C3-C4-C5-C6 180°; C4-C5-C7-C8 -89°,0.00
2,C3-C4-C5-C6 180°; C4-C5-C7-C8 -89°,0.01
3,C3-C4-C5-C6 -38°; C4-C5-C7-C8 147°,1.01

C#C/C=C\C(=C)c1ccc(C)cc1:

conformer,shape,energy above the lowest (kcal/mol)
1,C3-C4-C5-C6 -39°; C4-C5-C7-C8 -34°,0.00
2,C3-C4-C5-C6 40°; C4-C5-C7-C8 -146°,0.03
3,C3-C4-C5-C6 180°; C4-C5-C7-C8 -90°,0.58

CC(C)[C@H]1CN[C@H](NC(=O)[C@H]2CC[C@H]3CCC[C@H]3O2)SC1:

conformer,shape,energy above the lowest (kcal/mol)
1,C1-C2-C4-C5 167°; N6-C7-N8-C9 115°; C7-N8-C9-O10 0°; N8-C9-C11-C12 -117°; C2 on C4 equatorial; N8 on C7 equatorial; C9 on C11 equatorial; C15 on C14 axial; C17 on C18 equatorial,0.00
2,C1-C2-C4-C5 57°; N6-C7-N8-C9 82°; C7-N8-C9-O10 4°; N8-C9-C11-C12 -115°; C2 on C4 equatorial; N8 on C7 equatorial; C9 on C11 equatorial; C15 on C14 axial; C17 on C18 equatorial,0.66
3,C1-C2-C4-C5 169°; N6-C7-N8-C9 109°; C7-N8-C9-O10 2°; N8-C9-C11-C12 -119°; C2 on C4 equatorial; N8 on C7 equatorial; C9 on C11 equatorial; C15 on C14 axial; C17 on C18 equatorial,0.87
4,C1-C2-C4-C5 161°; N6-C7-N8-C9 -58°; C7-N8-C9-O10 4°; N8-C9-C11-C12 -119°; hydrogen bond N6-H···O10 2.18 Å,3.08
5,C1-C2-C4-C5 159°; N6-C7-N8-C9 -59°; C7-N8-C9-O10 4°; N8-C9-C11-C12 -127°; hydrogen bond N6-H···O10 2.20 Å,3.15

CC(C)[C@H]1CN[C@H](NC(=O)[C@H]2CC[C@@H]3CCC[C@H]3O2)SC1:

conformer,shape,energy above the lowest (kcal/mol)
1,C1-C2-C4-C5 -54°; N6-C7-N8-C9 -49°; C7-N8-C9-O10 4°; N8-C9-C11-C12 -117°; C2 on C4 equatorial; N8 on C7 equatorial; C9 on C11 equatorial; C15 on C14 equatorial; C17 on C18 equatorial; hydrogen bond N6-H···O10 2.12 Å,0.00
2,C1-C2-C4-C5 63°; N6-C7-N8-C9 123°; C7-N8-C9-O10 -2°; N8-C9-C11-C12 -118°; C2 on C4 equatorial; N8 on C7 equatorial; C9 on C11 equatorial; C15 on C14 equatorial; C17 on C18 equatorial,0.03
3,C1-C2-C4-C5 166°; N6-C7-N8-C9 79°; C7-N8-C9-O10 5°; N8-C9-C11-C12 -114°; C2 on C4 equatorial; N8 on C7 equatorial; C9 on C11 equatorial; C15 on C14 equatorial; C17 on C18 equatorial,0.28
4,C1-C2-C4-C5 -51°; N6-C7-N8-C9 97°; C7-N8-C9-O10 5°; N8-C9-C11-C12 -112°,2.53
5,C1-C2-C4-C5 -70°; N6-C7-N8-C9 66°; C7-N8-C9-O10 1°; N8-C9-C11-C12 -124°,2.73

COc1ccc([C@H](Cl)Cc2ccc(C)cc2)cc1:

conformer,shape,energy above the lowest (kcal/mol)
1,C1-O2-C3-C4 1°; C5-C6-C7-Cl8 -128°; C6-C7-C9-C10 -63°; C7-C9-C10-C11 -88°,0.00
2,C1-O2-C3-C4 1°; C5-C6-C7-Cl8 53°; C6-C7-C9-C10 -64°; C7-C9-C10-C11 -89°,0.19
3,C1-O2-C3-C4 179°; C5-C6-C7-Cl8 -133°; C6-C7-C9-C10 -62°; C7-C9-C10-C11 -85°,0.19
4,C1-O2-C3-C4 -179°; C5-C6-C7-Cl8 -131°; C6-C7-C9-C10 -64°; C7-C9-C10-C11 -87°,0.20
5,C1-O2-C3-C4 179°; C5-C6-C7-Cl8 -130°; C6-C7-C9-C10 -62°; C7-C9-C10-C11 -88°,0.21